## Calculated reaction enthalpies from bond strengths (isolated molecules, 298.15 K, bond dissociation enthalpies in kJ/mol, ±2 kJ/mol)

CC(C)C1CCCC1=O + ammonia, N -> CC(C)C1CCC(N)C1=O + hydrogen, [H][H]
Broken: C-H in CC(C)C1CCCC1=O 383.5, N-H in ammonia, N 448.6
Formed: C-N in CC(C)C1CCC(N)C1=O 328.4, H-H in hydrogen, [H][H] 435.4
ΔH = 832.1 - 763.8 = 68.3 kJ/mol

CCC1CCCC1=O + bromine, BrBr -> O=C1CCCC1CCBr + hydrogen bromide, Br
Broken: C-H in CCC1CCCC1=O 423.9, Br-Br in bromine, BrBr 192.5
Formed: C-Br in O=C1CCCC1CCBr 299.6, H-Br in hydrogen bromide, Br 364.7
ΔH = 616.4 - 664.3 = -47.9 kJ/mol